Calculated conformers (isolated molecules, atoms numbered as in the SMILES, hydrogens last, ±0.004 eV)

CC(C)(C)[C@@]12CNCS[C@@H]1C[C@@H]1CNCC[C@H]12:

conformer  shape             relative energy (eV)
1          C1-C2-C5-C6 51°   0.000
2          C1-C2-C5-C6 -68°  0.031
3          C1-C2-C5-C6 172°  0.138
4          C1-C2-C5-C6 48°   0.215
5          C1-C2-C5-C6 49°   0.303

CC(C)(C)[C@@]12CNCS[C@@H]1C[C@H]1CNCC[C@@H]12:

conformer  shape                                                                                                                  relative energy (eV)
1          C1-C2-C5-C6 -82°; C2 on C5 axial; C17 on C5 equatorial; C11 on C10 axial; C11 on C12 equatorial; C5 on C17 equatorial  0.000
2          C1-C2-C5-C6 -42°                                                                                                       0.123
3          C1-C2-C5-C6 40°                                                                                                        0.153
4          C1-C2-C5-C6 48°                                                                                                        0.279
5          C1-C2-C5-C6 48°                                                                                                        0.290

NCCS(=O)(=O)NCCl:

conformer  shape                                                                                                                      relative energy (eV)
1          H10-N1-C2-C3 -69°; N1-C2-C3-S4 -63°; C2-C3-S4-O5 -45°; C3-S4-N7-C8 84°; S4-N7-C8-Cl9 -80°; hydrogen bond N7-H···N1 2.17 Å  0.000
2          H10-N1-C2-C3 52°; N1-C2-C3-S4 -72°; C2-C3-S4-O5 48°; C3-S4-N7-C8 -75°; S4-N7-C8-Cl9 86°; hydrogen bond N1-H···O5 2.25 Å    0.139
3          H10-N1-C2-C3 65°; N1-C2-C3-S4 -79°; C2-C3-S4-O5 -73°; C3-S4-N7-C8 78°; S4-N7-C8-Cl9 -84°; hydrogen bond N1-H···O6 2.29 Å   0.142
4          H10-N1-C2-C3 -59°; N1-C2-C3-S4 -179°; C2-C3-S4-O5 68°; C3-S4-N7-C8 -77°; S4-N7-C8-Cl9 85°                                  0.197
5          H10-N1-C2-C3 79°; N1-C2-C3-S4 66°; C2-C3-S4-O5 175°; C3-S4-N7-C8 -78°; S4-N7-C8-Cl9 -144°; hydrogen bond N7-H···N1 2.25 Å  0.243

18
NCCS(=O)(=O)NCCl conformer 1, 0.000 eV
N -1.0108 0.2499 1.5794
C -1.7820 0.4738 0.3535
C -1.0483 -0.0590 -0.8670
S 0.5002 0.7626 -1.1614
O 0.2630 2.1600 -1.0139
O 1.0719 0.2188 -2.3507
N 1.4974 0.3302 0.0759
C 2.2137 -0.8890 0.0177
Cl 1.2358 -2.3720 0.4613
H -0.9689 -0.7397 1.7929
H -1.4658 0.7030 2.3601
H -2.7705 0.0059 0.3754
H -1.9218 1.5465 0.2348
H -1.6253 0.1261 -1.7732
H -0.8347 -1.1247 -0.7987
H 1.0510 0.5473 0.9651
H 2.5727 -1.0623 -0.9884
H 3.0224 -0.8772 0.7374

18
NCCS(=O)(=O)NCCl conformer 2, 0.139 eV
N 0.4452 1.6317 2.1218
C 1.0213 1.0168 0.9407
C 0.1894 1.0808 -0.3439
S -1.2341 0.0261 -0.3295
O -1.9297 0.2204 0.9026
O -1.8824 0.1577 -1.5919
N -0.6800 -1.5201 -0.2579
C -0.1042 -2.1613 -1.3818
Cl 1.6732 -1.8446 -1.5894
H -0.4943 1.2876 2.2714
H 0.3771 2.6331 2.0004
H 1.2578 -0.0253 1.1620
H 1.9758 1.4988 0.7317
H 0.7694 0.7834 -1.2171
H -0.2126 2.0811 -0.5116
H -0.3936 -1.8196 0.6612
H -0.1889 -3.2366 -1.2841
H -0.5894 -1.8101 -2.2844

18
NCCS(=O)(=O)NCCl conformer 3, 0.142 eV
N 2.8466 0.1079 -0.1789
C 1.8038 1.0493 0.2078
C 0.5309 0.3038 0.5930
S -0.3663 -0.2042 -0.8500
O -0.9746 0.9525 -1.4222
O 0.4768 -1.0629 -1.6185
N -1.5989 -1.1575 -0.3308
C -2.7735 -0.6116 0.2440
Cl -2.6349 -0.2428 2.0160
H 2.5769 -0.3823 -1.0221
H 3.7047 0.6029 -0.3770
H 2.1419 1.5861 1.0934
H 1.5598 1.7994 -0.5526
H -0.1527 0.9298 1.1630
H 0.7741 -0.5931 1.1612
H -1.3127 -2.0801 -0.0404
H -3.5890 -1.3194 0.1630
H -3.0130 0.3225 -0.2487

18
NCCS(=O)(=O)NCCl conformer 4, 0.197 eV
N -0.4622 -0.4076 -3.0911
C -0.0794 -0.9972 -1.8191
C -0.3216 -0.0802 -0.6155
S 0.2060 -0.8598 0.8857
O 1.6283 -0.9642 0.8456
O -0.6320 -1.9915 1.1065
N -0.1386 0.1788 2.1124
C 0.6570 1.3196 2.3762
Cl 0.2228 2.7786 1.3829
H -1.4440 -0.1670 -3.1001
H 0.0574 0.4412 -3.2685
H 0.9764 -1.2591 -1.8615
H -0.6359 -1.9224 -1.6818
H -1.3819 0.1453 -0.4980
H 0.2354 0.8517 -0.7033
H -1.1135 0.2071 2.3682
H 0.5326 1.6319 3.4056
H 1.6932 1.0948 2.1558

FC(F)(F)[C@@]12COCC[C@H]1[C@@H]1CCC[C@@H]1N2:

conformer  shape                                                                           relative energy (eV)
1          F1-C2-C5-C6 -54°; C2 on C5 axial; N16 on C5 equatorial; C11 on C10 equatorial   0.000
2          F1-C2-C5-C6 -179°; C2 on C5 axial; N16 on C5 equatorial; C11 on C10 equatorial  0.058
3          F1-C2-C5-C6 -51°                                                                0.156
4          F1-C2-C5-C6 -176°                                                               0.223
5          F1-C2-C5-C6 59°                                                                 0.304

NC(=O)C1=C[C@@H]1[N+](=O)[O-]:

conformer  shape                                                                                  relative energy (eV)
1          H10-N1-C2-O3 169°; N1-C2-C4-C5 122°; C5-C6-N7-O8 130°; hydrogen bond N1-H···O9 2.26 Å  0.000
2          H10-N1-C2-O3 -167°; N1-C2-C4-C5 47°; C5-C6-N7-O8 -35°                                  0.063

13
NC(=O)C1=C[C@@H]1[N+](=O)[O-] conformer 1, 0.000 eV
N -0.2821 -0.0806 -2.0501
C -1.1351 -0.5904 -1.1330
O -2.1361 -1.2267 -1.3791
C -0.7046 -0.3100 0.2605
C -0.9123 0.1978 1.4330
C 0.4364 -0.3601 1.2027
N 1.5651 0.5882 0.9458
O 2.5764 0.4351 1.6040
O 1.4035 1.4408 0.0792
H 0.4281 0.5707 -1.7595
H -0.5414 -0.1442 -3.0180
H -1.5278 0.7258 2.1348
H 0.8298 -1.2464 1.6799

13
NC(=O)C1=C[C@@H]1[N+](=O)[O-] conformer 2, 0.063 eV
N -0.3294 1.6177 -1.7356
C -0.3040 0.2770 -1.5424
O -0.1721 -0.5475 -2.4192
C -0.4925 -0.1306 -0.1313
C -1.0923 -0.0804 1.0172
C -0.0432 -1.1128 0.8708
N 1.2813 -0.8481 1.5170
O 1.6811 0.3050 1.5466
O 1.8661 -1.8174 1.9683
H -0.2467 2.2393 -0.9530
H -0.1014 1.9573 -2.6531
H -1.8361 0.3199 1.6786
H -0.2109 -2.1795 0.8361

CN(C(=O)c1ncccc1[N+](=O)[O-])c1cc([N+](=O)[O-])nc(F)n1:

conformer  shape                                                                                               relative energy (eV)
1          C1-N2-C3-O4 6°; N2-C3-C5-N6 76°; C9-C10-N11-O12 16°; C1-N2-C14-C15 12°; C15-C16-N17-O18 -1°         0.000
2          C1-N2-C3-O4 5°; N2-C3-C5-N6 79°; C9-C10-N11-O12 -164°; C1-N2-C14-C15 8°; C15-C16-N17-O18 177°       0.001
3          C1-N2-C3-O4 -15°; N2-C3-C5-N6 -60°; C9-C10-N11-O12 146°; C1-N2-C14-C15 154°; C15-C16-N17-O18 -168°  0.026
4          C1-N2-C3-O4 172°; N2-C3-C5-N6 -73°; C9-C10-N11-O12 -24°; C1-N2-C14-C15 -175°; C15-C16-N17-O18 -8°   0.043